Computed enthalpies of homolysis of CN(C)c1nccc(C#N)n1 (isolated molecules, 298.15 K, machine-learned potential, ±0.5 kcal/mol)

bond  radicals formed               enthalpy of homolysis (kcal/mol)
C-N   [CH3] + C[N]c1nccc(C#N)n1     85.1
C-N   C[N]C + N#Cc1ccn[c]n1         105.6
C-C   CN(C)c1n[c]ccn1 + [C]#N       123.9
C-H   [CH2]N(C)c1nccc(C#N)n1 + [H]  91.5
C-H   CN(C)c1n[c]cc(C#N)n1 + [H]    106.2
C-H   CN(C)c1nc[c]c(C#N)n1 + [H]    117.2